Bonds broken and formed (computed, isolated molecules, 298.15 K, bond dissociation enthalpies in kJ/mol, from a machine-learned potential, ±2 kJ/mol):

Nc1nc(O)cs1 + chloromethane, CCl -> methane, C + Nc1nc(O)c(Cl)s1; broken H-C in Nc1nc(O)cs1 477.1, C-Cl in chloromethane, CCl 349.7; formed H-C in methane, C 438.0, C-Cl in Nc1nc(O)c(Cl)s1 386.0; ΔH 826.8 - 824.0 = 2.8 kJ/mol

O=C(O)c1csc(Cl)n1 + chloromethane, CCl -> Cc1csc(Cl)n1 + O=C(O)Cl; broken C-C in O=C(O)c1csc(Cl)n1 449.9, C-Cl in chloromethane, CCl 349.7; formed C-C in Cc1csc(Cl)n1 450.2, C-Cl in O=C(O)Cl 352.0; ΔH 799.6 - 802.2 = -2.6 kJ/mol

O=C(O)c1csc([N+](=O)[O-])n1 + hydrogen bromide, Br -> O=C(O)c1csc(Br)n1 + O=[NH+][O-]; broken C-N in O=C(O)c1csc([N+](=O)[O-])n1 271.5, Br-H in hydrogen bromide, Br 364.7; formed C-Br in O=C(O)c1csc(Br)n1 331.3, N-H in O=[NH+][O-] 294.5; ΔH 636.2 - 625.8 = 10.4 kJ/mol

O=C(O)c1nc(Br)cs1 + hydrogen peroxide, OO -> Oc1nc(Br)cs1 + O=C(O)O; broken C-C in O=C(O)c1nc(Br)cs1 436.9, O-O in hydrogen peroxide, OO 209.5; formed C-O in Oc1nc(Br)cs1 476.9, C-O in O=C(O)O 465.2; ΔH 646.4 - 942.1 = -295.7 kJ/mol

O=C(O)c1nc(Cl)cs1 + hydrogen chloride, Cl -> O=C(O)c1nc(Cl)c(Cl)s1 + hydrogen, [H][H]; broken C-H in O=C(O)c1nc(Cl)cs1 503.7, Cl-H in hydrogen chloride, Cl 431.1; formed C-Cl in O=C(O)c1nc(Cl)c(Cl)s1 412.6, H-H in hydrogen, [H][H] 435.4; ΔH 934.8 - 848.0 = 86.8 kJ/mol